Enthalpies of homolysis of NC(O)C[SiH3], calculated (gas phase, 298.15 K, machine-learned potential, ±0.017 eV)

bond  radicals formed                        enthalpy of homolysis (eV)
O-H   NC([O])C[SiH3] + hydrogen atom, [H]    4.564
N-H   [NH]C(O)C[SiH3] + hydrogen atom, [H]   4.410
C-H   NC(O)[CH][SiH3] + hydrogen atom, [H]   4.269
C-O   N[CH]C[SiH3] + hydroxyl radical, [OH]  4.061
C-H   N[C](O)C[SiH3] + hydrogen atom, [H]    4.058
Si-H  NC(O)C[SiH2] + hydrogen atom, [H]      4.023
C-N   amino radical, [NH2] + O[CH]C[SiH3]    3.815
C-Si  [CH2]C(N)O + [SiH3]                    3.775
C-C   N[CH]O + [CH2][SiH3]                   3.661